**Geometry (computed, isolated molecules, Å, at the energy minimum)**

44
C14H23F2N3OS
C 3.5126 -1.0421 2.4679
H -1.0892 1.4504 0.0456
H 0.1077 2.6484 -3.4346
C -0.9592 -0.6695 0.2780
H -0.3300 0.3546 -3.4154
H -2.1145 -0.4923 -2.0516
C -3.7779 1.9053 -0.1537
H -4.7699 1.9794 0.2928
C -3.0600 0.6671 0.3667
C -3.9015 1.8599 -1.6736
H -4.5705 1.0391 -1.9420
C 0.9407 -1.5450 1.5218
C -0.3636 0.7767 -2.4112
H 0.2494 -2.3541 1.7568
N 0.1432 -0.4429 1.0437
H 0.3187 2.7399 -1.6954
F 5.1565 -2.2848 1.3532
H 0.4721 0.3547 -1.8513
H -3.2332 2.8004 0.1626
H -2.7606 1.3866 -3.4173
H -3.6204 -0.2326 0.1017
H 1.2493 -2.5602 -0.3201
H 0.5221 0.4842 1.1136
C -0.3090 2.3213 -2.4828
H -2.9866 0.6932 1.4557
H 4.0422 -3.0680 2.8207
H -4.3502 2.7775 -2.0566
H 3.5703 -0.3309 1.6448
C -1.6631 0.5631 -0.2471
C 3.9023 -2.4132 1.9609
S 1.7971 -1.1258 3.0693
O -1.3593 -1.8009 0.0505
N -1.6965 2.8081 -2.3391
H 4.2026 0.2793 3.8537
C 1.8727 -2.0762 0.4319
C -1.7247 0.4890 -1.7777
H -1.7980 3.2676 -1.4447
H 5.3029 -0.8260 3.3768
C -2.5693 1.6266 -2.3668
C 2.9231 -3.0260 0.9584
F 2.4913 -0.9998 -0.2076
H 3.5027 -3.4220 0.1262
H 2.4004 -3.8645 1.4202
N 4.3275 -0.6955 3.6151

Structure: N[C@@H]1S[C@@H](NC(=O)[C@@H]2CCC[C@H]3NCC[C@H]32)[C@@H](F)C[C@H]1F

27
C7H11N5O4
H -4.2563 1.6207 1.2779
N 3.5276 -0.4581 -0.6222
H -1.0667 -1.4052 -2.0296
H 3.3432 0.2163 0.1055
O -1.4556 2.8802 1.7653
H 2.8634 -0.9469 -2.5122
N 3.5026 -1.7567 -0.0386
N 1.1803 1.3275 -0.1368
H 2.5665 -2.1460 -0.0951
C 0.5723 0.2541 -0.5958
H -2.9975 -0.4796 0.8599
H 4.1177 -2.3476 -0.5808
H 2.6672 0.7671 -2.0201
C -0.8639 1.9362 0.9839
C -1.5068 0.7850 0.4897
C 0.4581 2.1441 0.6416
H 0.9512 3.0284 1.0221
O -2.1726 -2.1508 0.8828
O -3.5014 1.2140 1.7123
H -2.3102 2.5269 2.0392
C -1.2932 -1.2871 -0.9779
O 1.2444 -0.6098 -1.3934
C -0.7587 -0.0904 -0.3079
C 2.6213 -0.2696 -1.6980
H -2.6080 -2.9804 1.0940
N -1.9498 -2.2773 -0.5042
N -2.8752 0.5053 0.6383

Structure: NNCOc1ncc(O)c(NO)c1/C=N\O